Calculated bond strengths (isolated molecules, 298.15 K, ±0.5 kcal/mol)

CC(=O)NCCC(=O)O:

bond	radicals formed	bond dissociation enthalpy (kcal/mol)
O-H	CC(=O)NCCC([O])=O + [H]	110.7
C-O	CC(=O)NCC[C]=O + [OH]	110.2
N-H	CC(=O)[N]CCC(=O)O + [H]	110.1
C-H	[CH2]C(=O)NCCC(=O)O + [H]	98.4
C-N	C[C]=O + [NH]CCC(=O)O	98.3
C-N	CC([NH])=O + [CH2]CC(=O)O	97.8
C-H	CC(=O)NC[CH]C(=O)O + [H]	96.6
C-C	[CH2]CNC(C)=O + O=[C]O	95.8
C-H	CC(=O)N[CH]CC(=O)O + [H]	94.1
C-C	[CH3] + O=[C]NCCC(=O)O	88.8
C-C	[CH2]NC(C)=O + [CH2]C(=O)O	82.1

CC#CC1C=CNC=C1:

bond	radicals formed	bond dissociation enthalpy (kcal/mol)
C-C	[CH3] + [C]#CC1C=CNC=C1	123.7
C-H	CC#CC1[C]=CNC=C1 + [H]	113.9
C-H	CC#CC1C=[C]NC=C1 + [H]	111.6
C-C	[C]#CC + [CH]1C=CNC=C1	93.9
C-H	[CH2]C#CC1C=CNC=C1 + [H]	90.5
N-H	CC#CC1C=C[N]C=C1 + [H]	82.0
C-H	CC#C[C]1C=CNC=C1 + [H]	63.2

[N-]=[N+]=NC(=O)CCCN:

bond	radicals formed	bond dissociation enthalpy (kcal/mol)
C-H	[N-]=[N+]=NC(=O)C[CH]CN + [H]	100.4
N-H	[N-]=[N+]=NC(=O)CCC[NH] + [H]	99.3
C-H	[N-]=[N+]=NC(=O)[CH]CCN + [H]	92.9
C-H	[N-]=[N+]=NC(=O)CC[CH]N + [H]	92.5
C-C	[N-]=[N+]=N[C]=O + [CH2]CCN	91.2
C-N	[CH2]CCC(=O)N=[N+]=[N-] + [NH2]	86.6
C-C	[CH2]C(=O)N=[N+]=[N-] + [CH2]CN	86.2
C-C	[CH2]CC(=O)N=[N+]=[N-] + [CH2]N	83.0
C-N	[N]=[N+]=[N-] + NCCC[C]=O	78.6

C=CC(F)F:

bond	radicals formed	bond dissociation enthalpy (kcal/mol)
C-H	C=[C]C(F)F + [H]	112.2
C-H	[CH]=CC(F)F + [H]	111.8
C-F	C=C[CH]F + [F]	105.1
C-C	[CH]=C + F[CH]F	104.5
C-H	C=C[C](F)F + [H]	90.4

O=C1CCCC1[N+](=O)[O-]:

bond	radicals formed	bond dissociation enthalpy (kcal/mol)
C-H	O=C1C[CH]CC1[N+](=O)[O-] + [H]	98.9
C-H	O=C1CC[CH]C1[N+](=O)[O-] + [H]	98.4
C-H	O=C1CCC[C]1[N+](=O)[O-] + [H]	93.9
C-H	O=C1[CH]CCC1[N+](=O)[O-] + [H]	90.6
C-N	O=C1[CH]CCC1 + O=[N+][O-]	49.8

O=C=NCO:

bond	radicals formed	bond dissociation enthalpy (kcal/mol)
O-H	[O]CN=C=O + [H]	104.2
C-H	O=C=N[CH]O + [H]	91.2
C-N	[N]=C=O + [CH2]O	90.0
C-O	[CH2]N=C=O + [OH]	89.6